Computed effects of one substituent (gas phase, 298.15 K, machine-learned potential, ±2 kJ/mol)

Bond dissociation enthalpy:

substituent: molecule; product; bond dissociation enthalpy (kJ/mol)
dimethylamino: CN(C)c1cncc(C#N)c1; CN(C)c1[c]ncc(C#N)c1 + [H]; 438.7
methoxy: COc1cncc(C#N)c1; COc1[c]ncc(C#N)c1 + [H]; 445.6
hydroxy: N#Cc1cncc(O)c1; N#Cc1cn[c]c(O)c1 + [H]; 446.6
vinyl: C=Cc1cncc(C#N)c1; C=Cc1[c]ncc(C#N)c1 + [H]; 447.5
isopropyl: CC(C)c1cncc(C#N)c1; CC(C)c1[c]ncc(C#N)c1 + [H]; 447.8
acetyl: CC(=O)c1cncc(C#N)c1; CC(=O)c1[c]ncc(C#N)c1 + [H]; 447.8
methylthio: CSc1cncc(C#N)c1; CSc1[c]ncc(C#N)c1 + [H]; 447.9
hydroxymethyl: N#Cc1cncc(CO)c1; N#Cc1cn[c]c(CO)c1 + [H]; 447.9
benzyl: N#Cc1cncc(Cc2ccccc2)c1; N#Cc1cn[c]c(Cc2ccccc2)c1 + [H]; 448.8
phenyl: N#Cc1cncc(-c2ccccc2)c1; N#Cc1cn[c]c(-c2ccccc2)c1 + [H]; 449.1
aminomethyl: N#Cc1cncc(CN)c1; N#Cc1cn[c]c(CN)c1 + [H]; 449.3
methyl: Cc1cncc(C#N)c1; Cc1[c]ncc(C#N)c1 + [H]; 449.6
fluoro: N#Cc1cncc(F)c1; N#Cc1cn[c]c(F)c1 + [H]; 455.7
methoxycarbonyl: COC(=O)c1cncc(C#N)c1; COC(=O)c1[c]ncc(C#N)c1 + [H]; 456.0
ethynyl: C#Cc1cncc(C#N)c1; C#Cc1[c]ncc(C#N)c1 + [H]; 456.0
carboxy: N#Cc1cncc(C(=O)O)c1; N#Cc1cn[c]c(C(=O)O)c1 + [H]; 456.7
methylsulfonyl: CS(=O)(=O)c1cncc(C#N)c1; CS(=O)(=O)c1[c]ncc(C#N)c1 + [H]; 456.7
chloro: N#Cc1cncc(Cl)c1; N#Cc1cn[c]c(Cl)c1 + [H]; 457.1
cyano: N#Cc1cncc(C#N)c1; N#Cc1[c]ncc(C#N)c1 + [H]; 458.1
nitro: N#Cc1cncc([N+](=O)[O-])c1; N#Cc1cn[c]c([N+](=O)[O-])c1 + [H]; 460.9

Deprotonation enthalpy:

substituent: molecule; product; deprotonation enthalpy (kJ/mol)
carboxy: CC(=O)C(N)C(=O)NCC(=O)O; CC(=O)C(N)C(=O)[N-]CC(=O)O; 1390.5
bromo: CC(=O)C(N)C(=O)NCBr; CC(=O)C(N)C(=O)[N-]CBr; 1415.9
4-nitrophenyl: CC(=O)C(N)C(=O)NCc1ccc([N+](=O)[O-])cc1; CC(=O)C(N)C(=O)[N-]Cc1ccc([N+](=O)[O-])cc1; 1417.5
carbamoyl: CC(=O)C(N)C(=O)NCC(N)=O; CC(=O)C(N)C(=O)[N-]CC(N)=O; 1420.2
chloro: CC(=O)C(N)C(=O)NCCl; CC(=O)C(N)C(=O)[N-]CCl; 1421.4
methylsulfonyl: CC(=O)C(N)C(=O)NCS(C)(=O)=O; CC(=O)C(N)C(=O)[N-]CS(C)(=O)=O; 1432.0
hydroxymethyl: CC(=O)C(N)C(=O)NCCO; CC(=O)C(N)C(=O)[N-]CCO; 1433.2
acetoxy: CC(=O)OCNC(=O)C(N)C(C)=O; CC(=O)OC[N-]C(=O)C(N)C(C)=O; 1434.2
fluoro: CC(=O)C(N)C(=O)NCF; CC(=O)C(N)C(=O)[N-]CF; 1438.5
formyl: CC(=O)C(N)C(=O)NCC=O; CC(=O)C(N)C(=O)[N-]CC=O; 1438.6
hydroxy: CC(=O)C(N)C(=O)NCO; CC(=O)C(N)C(=O)[N-]CO; 1439.2
acetyl: CC(=O)CNC(=O)C(N)C(C)=O; CC(=O)C[N-]C(=O)C(N)C(C)=O; 1439.8
acetamido: CC(=O)NCNC(=O)C(N)C(C)=O; CC(=O)NC[N-]C(=O)C(N)C(C)=O; 1440.6
methylthio: CSCNC(=O)C(N)C(C)=O; CSC[N-]C(=O)C(N)C(C)=O; 1442.1
ethynyl: C#CCNC(=O)C(N)C(C)=O; C#CC[N-]C(=O)C(N)C(C)=O; 1443.2
methoxy: COCNC(=O)C(N)C(C)=O; COC[N-]C(=O)C(N)C(C)=O; 1452.0
phenyl: CC(=O)C(N)C(=O)NCc1ccccc1; CC(=O)C(N)C(=O)[N-]Cc1ccccc1; 1452.4
vinyl: C=CCNC(=O)C(N)C(C)=O; C=CC[N-]C(=O)C(N)C(C)=O; 1456.1
benzyl: CC(=O)C(N)C(=O)NCCc1ccccc1; CC(=O)C(N)C(=O)[N-]CCc1ccccc1; 1457.1
isopropyl: CC(=O)C(N)C(=O)NCC(C)C; CC(=O)C(N)C(=O)[N-]CC(C)C; 1464.2

Proton affinity:

substituent: molecule; product; proton affinity (kJ/mol)
nitro: Cc1ccncc1[N+](=O)[O-]; Cc1cc[nH+]cc1[N+](=O)[O-]; 890.8
trifluoromethyl: Cc1ccncc1C(F)(F)F; Cc1cc[nH+]cc1C(F)(F)F; 911.9
methylsulfonyl: Cc1ccncc1S(C)(=O)=O; Cc1cc[nH+]cc1S(C)(=O)=O; 915.4
formyl: Cc1ccncc1C=O; Cc1cc[nH+]cc1C=O; 917.9
fluoro: Cc1ccncc1F; Cc1cc[nH+]cc1F; 922.5
chloro: Cc1ccncc1Cl; Cc1cc[nH+]cc1Cl; 925.1
carboxy: Cc1ccncc1C(=O)O; Cc1cc[nH+]cc1C(=O)O; 927.9
acetyl: CC(=O)c1cnccc1C; CC(=O)c1c[nH+]ccc1C; 929.0
methoxycarbonyl: COC(=O)c1cnccc1C; COC(=O)c1c[nH+]ccc1C; 938.6
ethynyl: C#Cc1cnccc1C; C#Cc1c[nH+]ccc1C; 939.3
acetoxy: CC(=O)Oc1cnccc1C; CC(=O)Oc1c[nH+]ccc1C; 947.6
H: Cc1ccncc1; Cc1cc[nH+]cc1; 947.6
methylthio: CSc1cnccc1C; CSc1c[nH+]ccc1C; 948.2
vinyl: C=Cc1cnccc1C; C=Cc1c[nH+]ccc1C; 955.5
methyl: Cc1ccncc1C; Cc1cc[nH+]cc1C; 959.6
methoxy: COc1cnccc1C; COc1c[nH+]ccc1C; 959.8
cyclopropyl: Cc1ccncc1C1CC1; Cc1cc[nH+]cc1C1CC1; 964.9
benzyl: Cc1ccncc1Cc1ccccc1; Cc1cc[nH+]cc1Cc1ccccc1; 968.8
acetamido: CC(=O)Nc1cnccc1C; CC(=O)Nc1c[nH+]ccc1C; 969.0
tert-butyl: Cc1ccncc1C(C)(C)C; Cc1cc[nH+]cc1C(C)(C)C; 969.8